**Reaction enthalpies from bond strengths (calculated, isolated molecules, 298.15 K, bond dissociation enthalpies in kcal/mol, from a machine-learned potential, ±0.5 kcal/mol)**

CC(=O)CNC(=O)NCS + chlorine, ClCl -> CC(=O)C(Cl)NC(=O)NCS + hydrogen chloride, Cl
Broken: C-H in CC(=O)CNC(=O)NCS 79.8, Cl-Cl in chlorine, ClCl 57.8
Formed: C-Cl in CC(=O)C(Cl)NC(=O)NCS 62.5, H-Cl in hydrogen chloride, Cl 103.0
ΔH = 137.6 - 165.5 = -27.9 kcal/mol